**Heats of reaction, calculated (isolated molecules, 298.15 K, from a machine-learned potential, ±3 kJ/mol)**

reaction	ΔH (kJ/mol)	Gibbs energy of reaction (kJ/mol)
C#CCOC(=O)C(O)NC(C)=O + chlorine, ClCl → C#CC(Cl)OC(=O)C(O)NC(C)=O + hydrogen chloride, Cl	-108	-105
C#CCOC(=O)C(O)NC(C)=O + hydrogen, [H][H] → C=CCOC(=O)C(O)NC(C)=O	-184	-145
C#CCOC(=O)C(O)OC + methane, C → C#CCOC=O + COC(C)O	18	10
C#CCOC(=O)C(O)OC + chlorine, ClCl → C#CC(Cl)OC(=O)C(O)OC + hydrogen chloride, Cl	-108	-105
C#CCOC(=O)C(O)OC(C)=O + methane, C → C#CCOC=O + CC(=O)OC(C)O	6	-3
C#CCOC(=O)C(O)OC(C)=O → C#CCOC(=O)C(=O)OC(C)=O + hydrogen, [H][H]	82	46
C=CC(O)C(=O)OCBr → C=CC(=O)C(=O)OCBr + hydrogen, [H][H]	83	47
C=CC(O)C(=O)OCBr + hydrogen chloride, Cl → CC(Cl)C(O)C(=O)OCBr	-73	-26